Bonds broken and formed (computed, isolated molecules, 298.15 K, bond dissociation enthalpies in kJ/mol, machine-learned potential, ±1.9 kJ/mol):

[O-][N+]#CC1CCC1 + methane, C -> CC#[N+][O-] + cyclobutane, C1CCC1: ΔH 23.1 kJ/mol
  broken: C-C in [O-][N+]#CC1CCC1 410.2, C-H in methane, C 438.0
  formed: C-C in CC#[N+][O-] 407.5, C-H in cyclobutane, C1CCC1 417.6

[O-][N+]#CCCO + chlorine, ClCl -> hydrogen chloride, Cl + [O-][N+]#CCC(O)Cl: ΔH -134.2 kJ/mol
  broken: H-C in [O-][N+]#CCCO 403.5, Cl-Cl in chlorine, ClCl 242.0
  formed: H-Cl in hydrogen chloride, Cl 431.1, C-Cl in [O-][N+]#CCC(O)Cl 348.6

[O-][N+]#CS + methane, C -> methanethiol, CS + C#[N+][O-]: ΔH 12.0 kJ/mol
  broken: S-C in [O-][N+]#CS 323.2, C-H in methane, C 438.0
  formed: S-C in methanethiol, CS 311.1, C-H in C#[N+][O-] 438.1

[O-][N+]#Cc1ccccc1 + hydrogen chloride, Cl -> [O-][N+]#Cc1ccc(Cl)cc1 + hydrogen, [H][H]: ΔH 65.0 kJ/mol
  broken: C-H in [O-][N+]#Cc1ccccc1 474.0, Cl-H in hydrogen chloride, Cl 431.1
  formed: C-Cl in [O-][N+]#Cc1ccc(Cl)cc1 404.7, H-H in hydrogen, [H][H] 435.4

[O-][N+]#Cc1ccco1 + chlorine, ClCl -> [O-][N+]#Cc1cc(Cl)co1 + hydrogen chloride, Cl: ΔH -104.3 kJ/mol
  broken: C-H in [O-][N+]#Cc1ccco1 503.7, Cl-Cl in chlorine, ClCl 242.0
  formed: C-Cl in [O-][N+]#Cc1cc(Cl)co1 418.9, H-Cl in hydrogen chloride, Cl 431.1